**Enthalpies of homolysis, calculated (isolated molecules, 298.15 K, ±3 kJ/mol)**

**CN=C(CC(C)C)c1ccc(C(F)(F)F)cc1**

| bond | radicals formed | enthalpy of homolysis (kJ/mol) |
| --- | --- | --- |
| C-N | [CH3] + CC(C)CC(=[N])c1ccc(C(F)(F)F)cc1 | 305 |
| C-C | CN=[C]c1ccc(C(F)(F)F)cc1 + [CH2]C(C)C | 362 |
| C-C | [CH2]C(=NC)c1ccc(C(F)(F)F)cc1 + C[CH]C | 325 |
| C-C | C[CH]CC(=NC)c1ccc(C(F)(F)F)cc1 + [CH3] | 371 |
| C-C | CN=[C]CC(C)C + FC(F)(F)c1cc[c]cc1 | 421 |
| C-C | CN=C(CC(C)C)c1cc[c]cc1 + F[C](F)F | 464 |
| C-F | CN=C(CC(C)C)c1ccc([C](F)F)cc1 + [F] | 493 |
| C-H | [CH2]N=C(CC(C)C)c1ccc(C(F)(F)F)cc1 + [H] | 348 |
| C-H | CN=C([CH]C(C)C)c1ccc(C(F)(F)F)cc1 + [H] | 374 |
| C-H | CN=C(C[C](C)C)c1ccc(C(F)(F)F)cc1 + [H] | 404 |
| C-H | [CH2]C(C)CC(=NC)c1ccc(C(F)(F)F)cc1 + [H] | 428 |
| C-H | CN=C(CC(C)C)c1[c]cc(C(F)(F)F)cc1 + [H] | 467 |
| C-H | CN=C(CC(C)C)c1c[c]c(C(F)(F)F)cc1 + [H] | 476 |

**CS(=O)(=O)c1cc(C(F)(F)F)cc(CO)n1**

| bond | radicals formed | enthalpy of homolysis (kJ/mol) |
| --- | --- | --- |
| C-S | [CH3] + O=[S](=O)c1cc(C(F)(F)F)cc(CO)n1 | 307 |
| C-S | C[S](=O)=O + OCc1cc(C(F)(F)F)c[c]n1 | 318 |
| C-C | CS(=O)(=O)c1c[c]cc(CO)n1 + F[C](F)F | 449 |
| C-F | CS(=O)(=O)c1cc([C](F)F)cc(CO)n1 + [F] | 489 |
| C-C | CS(=O)(=O)c1cc(C(F)(F)F)c[c]n1 + [CH2]O | 413 |
| C-O | [CH2]c1cc(C(F)(F)F)cc(S(C)(=O)=O)n1 + [OH] | 349 |
| C-H | [CH2]S(=O)(=O)c1cc(C(F)(F)F)cc(CO)n1 + [H] | 438 |
| C-H | CS(=O)(=O)c1[c]c(C(F)(F)F)cc(CO)n1 + [H] | 494 |
| C-H | CS(=O)(=O)c1cc(C(F)(F)F)[c]c(CO)n1 + [H] | 483 |
| C-H | CS(=O)(=O)c1cc(C(F)(F)F)cc([CH]O)n1 + [H] | 329 |
| O-H | CS(=O)(=O)c1cc(C(F)(F)F)cc(C[O])n1 + [H] | 444 |

**C[Si](C)(C)C1CCC(C2CC2)C1**

| bond | radicals formed | enthalpy of homolysis (kJ/mol) |
| --- | --- | --- |
| C-Si | [CH3] + C[Si](C)C1CCC(C2CC2)C1 | 389 |
| C-Si | C[Si](C)C + [CH]1CCC(C2CC2)C1 | 359 |
| C-C | C[Si](C)(C)C1C[CH]CC1 + [CH]1CC1 | 399 |
| C-H | [CH2][Si](C)(C)C1CCC(C2CC2)C1 + [H] | 424 |
| C-H | C[Si](C)(C)[C]1CCC(C2CC2)C1 + [H] | 385 |
| C-H | C[Si](C)(C)C1[CH]CC(C2CC2)C1 + [H] | 397 |
| C-H | C[Si](C)(C)C1C[CH]C(C2CC2)C1 + [H] | 404 |
| C-H | C[Si](C)(C)C1CC[C](C2CC2)C1 + [H] | 391 |
| C-H | C[Si](C)(C)C1CCC([C]2CC2)C1 + [H] | 445 |
| C-H | C[Si](C)(C)C1CCC(C2[CH]C2)C1 + [H] | 455 |
| C-H | C[Si](C)(C)C1[CH]C(C2CC2)CC1 + [H] | 396 |